Reaction enthalpies from bond strengths (computed, gas phase, 298.15 K, bond dissociation enthalpies in kJ/mol, ±3 kJ/mol)

CCc1cc(C=CC2CO2)cc(OC(=O)c2cc[nH]n2)c1 + O (water) -> CO (methanol) + Cc1cc(C=CC2CO2)cc(OC(=O)c2cc[nH]n2)c1: ΔH 62.1 kJ/mol
  broken: C-C in CCc1cc(C=CC2CO2)cc(OC(=O)c2cc[nH]n2)c1 324.8, O-H in O (water) 496.4
  formed: C-O in CO (methanol) 384.1, C-H in Cc1cc(C=CC2CO2)cc(OC(=O)c2cc[nH]n2)c1 375.0